Electron affinities of radicals (computed, isolated molecules, 298.15 K, from a machine-learned potential, ±0.5 kcal/mol)

radical: anion | electron affinity (kcal/mol)
- C[N+]([O-])=CCC[O]: C[N+]([O-])=CCC[O-] | 51.4
- C[N+]([O-])=C[CH]C(=O)O: C[N+]([O-])=C[CH-]C(=O)O | 52.7
- C[N+]([O-])=CCC([O])=O: C[N+]([O-])=CCC(=O)[O-] | 85.8